Bond strengths of COc1ccc(C(N)(O)CN(C)C)cc1, computed (gas phase, 298.15 K, ±0.6 kcal/mol):

bond	radicals formed	bond dissociation enthalpy (kcal/mol)
C-H	COc1c[c]c(C(N)(O)CN(C)C)cc1 + hydrogen atom, [H]	112.5
C-H	COc1[c]cc(C(N)(O)CN(C)C)cc1 + hydrogen atom, [H]	112.3
O-H	COc1ccc(C(N)([O])CN(C)C)cc1 + hydrogen atom, [H]	108.8
N-H	COc1ccc(C([NH])(O)CN(C)C)cc1 + hydrogen atom, [H]	102.0
C-O	methoxy radical, C[O] + CN(C)CC(N)(O)c1cc[c]cc1	101.9
C-C	COc1cc[c]cc1 + CN(C)C[C](N)O	98.0
C-H	[CH2]Oc1ccc(C(N)(O)CN(C)C)cc1 + hydrogen atom, [H]	97.5
C-H	COc1ccc(C(N)(O)[CH]N(C)C)cc1 + hydrogen atom, [H]	94.4
C-H	[CH2]N(C)CC(N)(O)c1ccc(OC)cc1 + hydrogen atom, [H]	93.3
C-O	COc1ccc([C](N)CN(C)C)cc1 + hydroxyl radical, [OH]	84.5
C-N	[CH2]C(N)(O)c1ccc(OC)cc1 + C[N]C	82.7
C-N	C[N]CC(N)(O)c1ccc(OC)cc1 + methyl radical, [CH3]	77.1
C-N	COc1ccc([C](O)CN(C)C)cc1 + amino radical, [NH2]	75.9
C-C	COc1ccc([C](N)O)cc1 + [CH2]N(C)C	69.8
C-O	methyl radical, [CH3] + CN(C)CC(N)(O)c1ccc([O])cc1	64.2